# Electron affinities of radicals, computed (gas phase, 298.15 K, from a machine-learned potential, ±2 kJ/mol)

radical: anion | electron affinity (kJ/mol)
CSC[N]c1cccc(C(=O)O)c1: CSC[N-]c1cccc(C(=O)O)c1 | 219
CSCNc1cccc(C([O])=O)c1: CSCNc1cccc(C(=O)[O-])c1 | 348